# Electron affinities of radicals (computed, gas phase, 298.15 K, ±0.02 eV)

| radical | anion | electron affinity (eV) |
| --- | --- | --- |
| O=C([CH]CCO)CCO | O=C([CH-]CCO)CCO | 2.469 |
| O=C([CH]CO)CCCl | O=C([CH-]CO)CCCl | 2.498 |
| [O]CCC(=O)CCCl | O=C(CC[O-])CCCl | 2.614 |
| O=C([CH]CO)CCCO | O=C([CH-]CO)CCCO | 2.676 |
| [O]CCCC(=O)CCO | O=C(CCO)CCC[O-] | 2.885 |
| [O]CCC(=O)CCCO | O=C(CC[O-])CCCO | 3.015 |